Computed reaction enthalpies from bond strengths (isolated molecules, 298.15 K, bond dissociation enthalpies in kJ/mol, ±2 kJ/mol)

[N-]=[N+]=Cc1ccc(Cl)cc1 + ClCl -> Cl + [N-]=[N+]=Cc1ccc(Cl)c(Cl)c1: ΔH -113 kJ/mol
  broken: H-C in [N-]=[N+]=Cc1ccc(Cl)cc1 479, Cl-Cl in ClCl 242
  formed: H-Cl in Cl 431, C-Cl in [N-]=[N+]=Cc1ccc(Cl)c(Cl)c1 403